**Isomers of C7H14FNS (calculated, gas phase, 298.15 K, machine-learned potential, ±0.8 kJ/mol)**

isomer: ΔH relative to the lowest isomer listed (kJ/mol)
- F[C@@H]1CCC[C@H](S)CNC1: 2.5
- F[C@@H]1CCC[C@@H](S)CNC1: 0.0